**Conformers (calculated, isolated molecules, atoms numbered as in the SMILES, hydrogens last, ±0.4 kJ/mol)**

C1CC[C@@H]2C[C@@H]3CCCO[C@H]3[C@@H]2CC1:

| conformer | shape | relative energy (kJ/mol) |
| --- | --- | --- |
| 1 | C5 on C6 equatorial; C12 on C11 equatorial | 0.00 |
| 2 | C5 on C6 equatorial; C12 on C11 equatorial | 7.32 |
| 3 | C5 on C6 equatorial; C12 on C11 equatorial | 8.16 |
| 4 | C5 on C6 equatorial; C12 on C11 equatorial | 22.27 |

C1CC[C@@H]2C[C@@H]3CCCO[C@@H]3C[C@H]2NC1:

| conformer | shape | relative energy (kJ/mol) |
| --- | --- | --- |
| 1 | C3 on C4 equatorial; C7 on C6 equatorial; O10 on C11 axial; N14 on C13 equatorial; C5 on C6 axial; C12 on C11 equatorial | 0.00 |
| 2 | differs in other angles | 26.13 |
| 3 | differs in other angles | 28.27 |

C1CC[C@@H]2C[C@@H]3CCCO[C@H]3C[C@H]2NC1:

| conformer | shape | relative energy (kJ/mol) |
| --- | --- | --- |
| 1 | C3 on C4 equatorial; C7 on C6 equatorial; O10 on C11 equatorial; N14 on C13 equatorial; C5 on C6 equatorial; C12 on C11 equatorial | 0.00 |
| 2 | C3 on C4 equatorial; C7 on C6 equatorial; O10 on C11 equatorial; N14 on C13 equatorial; C5 on C6 equatorial; C12 on C11 equatorial | 5.17 |
| 3 | C3 on C4 equatorial; C7 on C6 equatorial; O10 on C11 equatorial; N14 on C13 equatorial; C5 on C6 equatorial; C12 on C11 equatorial | 6.43 |
| 4 | C3 on C4 equatorial; C7 on C6 equatorial; O10 on C11 equatorial; N14 on C13 equatorial; C5 on C6 equatorial; C12 on C11 equatorial | 9.12 |
| 5 | differs in other angles | 29.33 |

C1CC[C@@H]2C[C@@H]3CCN[C@@H]3C[C@@H]2CC1:

| conformer | shape | relative energy (kJ/mol) |
| --- | --- | --- |
| 1 | differs in other angles | 0.00 |
| 2 | C3 on C4 equatorial; C7 on C6 equatorial; N9 on C10 axial; C13 on C12 axial | 9.37 |
| 3 | differs in other angles | 11.16 |
| 4 | C3 on C4 equatorial; C7 on C6 equatorial; N9 on C10 axial; C13 on C12 axial | 17.46 |

C1CC[C@@H]2C[C@@H]3CCN[C@@H]3CNC[C@H]2C1:

| conformer | shape | relative energy (kJ/mol) |
| --- | --- | --- |
| 1 | C5 on C4 equatorial; C13 on C14 equatorial | 0.00 |
| 2 | C5 on C4 equatorial; C13 on C14 equatorial | 20.24 |
| 3 | C5 on C4 equatorial; C13 on C14 equatorial | 24.04 |
| 4 | differs in other angles | 25.38 |
| 5 | differs in other angles | 27.09 |

C1CC[C@@H]2C[C@H]3CCN[C@@H]3CNC[C@H]2C1:

| conformer | shape | relative energy (kJ/mol) |
| --- | --- | --- |
| 1 | C5 on C4 equatorial; C13 on C14 equatorial | 0.00 |
| 2 | C5 on C4 equatorial; C13 on C14 equatorial | 6.60 |
| 3 | differs in other angles | 24.87 |
| 4 | differs in other angles | 25.77 |
| 5 | differs in other angles | 29.69 |